Calculated reaction enthalpies from bond strengths (gas phase, 298.15 K, bond dissociation enthalpies in kcal/mol, ±0.5 kcal/mol):

OCCCc1cccc(O)c1 + N -> NCCCc1cccc(O)c1 + O
Broken: C-O in OCCCc1cccc(O)c1 94.9, N-H in N 107.2
Formed: C-N in NCCCc1cccc(O)c1 86.3, O-H in O 118.6
ΔH = 202.1 - 204.9 = -2.8 kcal/mol